Conformers, computed (gas phase, atoms numbered as in the SMILES, hydrogens last, ±0.1 kcal/mol)

Br[C@@H]1CC[C@H]([C@H]2CO2)CC1

{"conformer": "1", "shape": "C4-C5-C6-C7 93°; Br1 on C2 axial; C6 on C5 equatorial", "delta_e_kcal_per_mol": 0.00}
{"conformer": "2", "shape": "C4-C5-C6-C7 -26°; Br1 on C2 axial; C6 on C5 equatorial", "delta_e_kcal_per_mol": 0.79}
{"conformer": "3", "shape": "C4-C5-C6-C7 -144°; Br1 on C2 axial; C6 on C5 equatorial", "delta_e_kcal_per_mol": 1.23}
{"conformer": "4", "shape": "C4-C5-C6-C7 95°; Br1 on C2 equatorial; C6 on C5 axial", "delta_e_kcal_per_mol": 1.39}
{"conformer": "5", "shape": "C4-C5-C6-C7 -6°; Br1 on C2 equatorial; C6 on C5 axial", "delta_e_kcal_per_mol": 2.78}

Br[C@@H]1CC[C@@H]([C@H]2CO2)CC1

{"conformer": "1", "shape": "C4-C5-C6-C7 -142°; Br1 on C2 equatorial; C6 on C5 equatorial", "delta_e_kcal_per_mol": 0.00}
{"conformer": "2", "shape": "C4-C5-C6-C7 -19°; Br1 on C2 equatorial; C6 on C5 equatorial", "delta_e_kcal_per_mol": 0.65}
{"conformer": "3", "shape": "C4-C5-C6-C7 98°; Br1 on C2 equatorial; C6 on C5 equatorial", "delta_e_kcal_per_mol": 0.89}
{"conformer": "4", "shape": "C4-C5-C6-C7 -22°", "delta_e_kcal_per_mol": 6.10}
{"conformer": "5", "shape": "C4-C5-C6-C7 -144°", "delta_e_kcal_per_mol": 6.30}